Conformers of NCNC(=O)[C@@H](N)S, computed (gas phase, atoms numbered as in the SMILES, hydrogens last, ±0.4 kJ/mol)

{"conformer": "1", "shape": "H9-N1-C2-N3 -57°; N1-C2-N3-C4 -67°; C2-N3-C4-O5 -2°; N3-C4-C6-N7 16°; C4-C6-N7-H15 81°", "relative_energy_kj_per_mol": 0.0}
{"conformer": "2", "shape": "H9-N1-C2-N3 -62°; N1-C2-N3-C4 69°; C2-N3-C4-O5 -1°; N3-C4-C6-N7 17°; C4-C6-N7-H15 -159°", "relative_energy_kj_per_mol": 0.3}
{"conformer": "3", "shape": "H9-N1-C2-N3 -62°; N1-C2-N3-C4 70°; C2-N3-C4-O5 0°; N3-C4-C6-N7 -146°; C4-C6-N7-H15 -39°", "relative_energy_kj_per_mol": 5.4}
{"conformer": "4", "shape": "H9-N1-C2-N3 170°; N1-C2-N3-C4 76°; C2-N3-C4-O5 6°; N3-C4-C6-N7 23°; C4-C6-N7-H15 -161°", "relative_energy_kj_per_mol": 6.8}
{"conformer": "5", "shape": "H9-N1-C2-N3 57°; N1-C2-N3-C4 66°; C2-N3-C4-O5 9°; N3-C4-C6-N7 -20°; C4-C6-N7-H15 -69°", "relative_energy_kj_per_mol": 7.2}